**Calculated bond dissociation enthalpy by substituent (isolated molecules, 298.15 K, ±2 kJ/mol)**

substituent      molecule             product                       bond dissociation enthalpy (kJ/mol)
amino            CCCC(=O)OCN          CCCC(=O)O[CH]N + [H]          405.4
methyl           CCCC(=O)OCC          C[CH]OC(=O)CCC + [H]          409.0
benzyl           CCCC(=O)OCCc1ccccc1  CCCC(=O)O[CH]Cc1ccccc1 + [H]  409.9
hydroxy          CCCC(=O)OCO          CCCC(=O)O[CH]O + [H]          410.2
ethyl            CCCOC(=O)CCC         CC[CH]OC(=O)CCC + [H]         410.8
isopropyl        CCCC(=O)OCC(C)C      CCCC(=O)O[CH]C(C)C + [H]      411.5
trifluoromethyl  CCCC(=O)OCC(F)(F)F   CCCC(=O)O[CH]C(F)(F)F + [H]   417.1
acetoxy          CCCC(=O)OCOC(C)=O    CCCC(=O)O[CH]OC(C)=O + [H]    421.2